Geometry of CC(=O)OC/C=C/c1cccc(C)c1, C12H14O2, computed (isolated molecules, Å, at the energy minimum)

Rotational constants (GHz): 1.454, 0.266, 0.239

28
CC(=O)OC/C=C/c1cccc(C)c1
H -1.655 -2.989 -0.619
C 2.884 -2.027 2.104
H -1.131 5.559 0.140
H 1.364 -4.276 2.130
C -0.213 -3.767 0.770
H -2.274 4.292 0.651
H -0.708 -4.723 0.865
C -0.372 0.746 -1.166
H 2.820 -2.387 3.130
H 3.118 -0.965 2.128
H 3.717 -2.543 1.626
C 1.603 -2.283 1.362
H -2.549 5.147 -0.859
C 0.951 -3.515 1.480
C -1.777 4.758 -0.198
C -0.746 -2.792 -0.066
C -1.048 1.690 -2.100
H -0.332 2.154 -2.776
C -0.731 -0.538 -1.063
H 0.435 1.157 -0.573
C 1.056 -1.316 0.527
C -0.123 -1.549 -0.192
C -0.961 3.730 -0.923
H 1.564 -0.365 0.430
H -1.823 1.186 -2.670
H -1.562 -0.889 -1.669
O 0.233 3.767 -1.078
O -1.741 2.738 -1.388